**Bond dissociation enthalpies (computed, gas phase, 298.15 K, some bonds left out, ±2 kJ/mol)**

**NCN1CCC([N+](=O)[O-])CC1**

bond,radicals formed,bond dissociation enthalpy (kJ/mol)
C-H,NCN1C[CH]C([N+](=O)[O-])CC1 + [H],427.9
N-H,[NH]CN1CCC([N+](=O)[O-])CC1 + [H],419.0
C-H,N[CH]N1CCC([N+](=O)[O-])CC1 + [H],386.9
C-H,NCN1[CH]CC([N+](=O)[O-])CC1 + [H],385.0
C-N,[NH2] + [CH2]N1CCC([N+](=O)[O-])CC1,338.3
C-N,[CH2]N + O=[N+]([O-])C1CC[N]CC1,325.2
C-N,NCN1CC[CH]CC1 + O=[N+][O-],262.1

**NCN1CCC(c2ccccc2)CC1**

bond,radicals formed,bond dissociation enthalpy (kJ/mol)
C-H,NCN1CCC(c2cc[c]cc2)CC1 + [H],472.3
C-H,NCN1CCC(c2[c]cccc2)CC1 + [H],470.6
C-H,NCN1CCC(c2c[c]ccc2)CC1 + [H],470.2
C-C,NCN1CC[CH]CC1 + [c]1ccccc1,428.0
N-H,[NH]CN1CCC(c2ccccc2)CC1 + [H],422.9
C-H,NCN1C[CH]C(c2ccccc2)CC1 + [H],419.6
C-H,N[CH]N1CCC(c2ccccc2)CC1 + [H],386.0
C-H,NCN1[CH]CC(c2ccccc2)CC1 + [H],385.5
C-H,NCN1CC[C](c2ccccc2)CC1 + [H],370.7
C-N,[NH2] + [CH2]N1CCC(c2ccccc2)CC1,336.6
C-N,[CH2]N + c1ccc(C2CC[N]CC2)cc1,322.3

**NCN1CCCCC1**

bond,radicals formed,bond dissociation enthalpy (kJ/mol)
C-H,NCN1C[CH]CCC1 + [H],420.2
N-H,[NH]CN1CCCCC1 + [H],419.4
C-H,NCN1CC[CH]CC1 + [H],414.4
C-H,N[CH]N1CCCCC1 + [H],385.6
C-N,[NH2] + [CH2]N1CCCCC1,335.1
C-N,[CH2]N + C1CC[N]CC1,320.0

**NN1CCC(Br)CC1**

bond,radicals formed,bond dissociation enthalpy (kJ/mol)
C-H,NN1CC[C](Br)CC1 + [H],408.5
C-H,NN1C[CH]C(Br)CC1 + [H],406.6
C-H,NN1[CH]CC(Br)CC1 + [H],388.9
N-H,[NH]N1CCC(Br)CC1 + [H],341.6
C-Br,NN1CC[CH]CC1 + [Br],300.7
N-N,[NH2] + BrC1CC[N]CC1,269.0